# Computed conformers (gas phase, atoms numbered as in the SMILES, hydrogens last, machine-learned potential, ±0.1 kcal/mol)

## O=C[C@H]1C(=O)OC[C@H]1F

| conformer | shape | energy above the lowest (kcal/mol) |
| --- | --- | --- |
| 1 | O1-C2-C3-C4 -177° | 0.00 |
| 2 | O1-C2-C3-C4 -30° | 2.24 |

## O=C[C@H]1C(=O)OC[C@H]1OC(F)(F)F

| conformer | shape | energy above the lowest (kcal/mol) |
| --- | --- | --- |
| 1 | O1-C2-C3-C4 -162°; C7-C8-O9-C10 -100°; C8-O9-C10-F11 57° | 0.00 |
| 2 | O1-C2-C3-C4 -32°; C7-C8-O9-C10 -161°; C8-O9-C10-F11 -58° | 1.22 |
| 3 | O1-C2-C3-C4 -33°; C7-C8-O9-C10 -86°; C8-O9-C10-F11 57° | 1.72 |

## O=C[C@H]1C(=O)OC[C@H]1S

| conformer | shape | energy above the lowest (kcal/mol) |
| --- | --- | --- |
| 1 | O1-C2-C3-C4 -96°; C7-C8-S9-H15 62° | 0.00 |
| 2 | O1-C2-C3-C4 -152°; C7-C8-S9-H15 175° | 0.05 |
| 3 | O1-C2-C3-C4 157°; C7-C8-S9-H15 48° | 1.46 |
| 4 | O1-C2-C3-C4 -23°; C7-C8-S9-H15 -68° | 3.03 |

## O=C[C@H]1C(=O)OC[C@@H]1S

| conformer | shape | energy above the lowest (kcal/mol) |
| --- | --- | --- |
| 1 | O1-C2-C3-C4 -130°; C7-C8-S9-H15 170° | 0.00 |
| 2 | O1-C2-C3-C4 -115°; C7-C8-S9-H15 -54° | 0.53 |
| 3 | O1-C2-C3-C4 -118°; C7-C8-S9-H15 -55° | 0.79 |
| 4 | O1-C2-C3-C4 -117°; C7-C8-S9-H15 76° | 1.31 |
| 5 | O1-C2-C3-C4 -116°; C7-C8-S9-H15 -179° | 1.45 |